**Reaction thermochemistry (calculated, gas phase, 298.15 K, ±3 kJ/mol)**

{"reaction": "CS(=O)C(Cl)Cl + ClCl -> CS(=O)C(Cl)(Cl)Cl + Cl", "reaction_enthalpy_kj_per_mol": -94, "gibbs_energy_of_reaction_kj_per_mol": -91}
{"reaction": "CON1CCN(F)CC1 + ClCl -> CON1CCN(F)C(Cl)C1 + Cl", "reaction_enthalpy_kj_per_mol": -123, "gibbs_energy_of_reaction_kj_per_mol": -120}
{"reaction": "CN(CC=NO)C1CS1 + ClCl -> ON=CCN(CCl)C1CS1 + Cl", "reaction_enthalpy_kj_per_mol": -132, "gibbs_energy_of_reaction_kj_per_mol": -129}
{"reaction": "CSCC(N)S(C)(=O)=O + OO -> CS(=O)CC(N)S(C)(=O)=O + O", "reaction_enthalpy_kj_per_mol": -220, "gibbs_energy_of_reaction_kj_per_mol": -213}
{"reaction": "CC#CCC(O)=CCO + [H][H] -> CC#CCC(O)CCO", "reaction_enthalpy_kj_per_mol": -107, "gibbs_energy_of_reaction_kj_per_mol": -71}